Computed deprotonation enthalpy by substituent (isolated molecules, 298.15 K, machine-learned potential, ±0.5 kcal/mol)

substituent,molecule,product,deprotonation enthalpy (kcal/mol)
nitro,O=[N+]([O-])CSCCc1ccccc1,O=[N+]([O-])[CH-]SCCc1ccccc1,343.3
formyl,O=CCSCCc1ccccc1,O=C[CH-]SCCc1ccccc1,348.6
methylsulfonyl,CS(=O)(=O)CSCCc1ccccc1,CS(=O)(=O)[CH-]SCCc1ccccc1,351.6
carboxy,O=C(O)CSCCc1ccccc1,O=C(O)[CH-]SCCc1ccccc1,354.0
acetyl,CC(=O)CSCCc1ccccc1,CC(=O)[CH-]SCCc1ccccc1,354.1
cyano,N#CCSCCc1ccccc1,N#C[CH-]SCCc1ccccc1,355.4
methoxycarbonyl,COC(=O)CSCCc1ccccc1,COC(=O)[CH-]SCCc1ccccc1,355.9
carbamoyl,NC(=O)CSCCc1ccccc1,NC(=O)[CH-]SCCc1ccccc1,359.7